Computed bond dissociation enthalpies (isolated molecules, 298.15 K, ±0.5 kcal/mol)

CSCNC(=O)CC(N)=O

| bond | radicals formed | bond dissociation enthalpy (kcal/mol) |
| --- | --- | --- |
| N-H | CSCNC(=O)CC([NH])=O + [H] (hydrogen atom) | 114.7 |
| N-H | CSC[N]C(=O)CC(N)=O + [H] (hydrogen atom) | 109.5 |
| C-N | CSCNC(=O)C[C]=O + [NH2] (amino radical) | 101.8 |
| C-N | CSC[NH] + NC(=O)C[C]=O | 99.7 |
| C-H | [CH2]SCNC(=O)CC(N)=O + [H] (hydrogen atom) | 94.9 |
| C-H | CSCNC(=O)[CH]C(N)=O + [H] (hydrogen atom) | 93.4 |
| C-H | CS[CH]NC(=O)CC(N)=O + [H] (hydrogen atom) | 91.7 |
| C-N | [CH2]SC + [NH]C(=O)CC(N)=O | 91.5 |
| C-C | CSCN[C]=O + [CH2]C(N)=O | 86.8 |
| C-C | [CH2]C(=O)NCSC + N[C]=O | 85.9 |
| C-S | [CH3] (methyl radical) + NC(=O)CC(=O)NC[S] | 75.2 |
| C-S | C[S] + [CH2]NC(=O)CC(N)=O | 67.1 |

CSCNC(=O)CC1CC1

| bond | radicals formed | bond dissociation enthalpy (kcal/mol) |
| --- | --- | --- |
| C-H | CSCNC(=O)CC1[CH]C1 + [H] (hydrogen atom) | 109.0 |
| N-H | CSC[N]C(=O)CC1CC1 + [H] (hydrogen atom) | 107.1 |
| C-H | CSCNC(=O)C[C]1CC1 + [H] (hydrogen atom) | 106.6 |
| C-N | CSC[NH] + O=[C]CC1CC1 | 97.1 |
| C-C | [CH2]C(=O)NCSC + [CH]1CC1 | 95.2 |
| C-H | [CH2]SCNC(=O)CC1CC1 + [H] (hydrogen atom) | 94.9 |
| C-H | CS[CH]NC(=O)CC1CC1 + [H] (hydrogen atom) | 91.0 |
| C-H | CSCNC(=O)[CH]C1CC1 + [H] (hydrogen atom) | 90.8 |
| C-N | [CH2]SC + [NH]C(=O)CC1CC1 | 89.5 |
| C-C | CSCN[C]=O + [CH2]C1CC1 | 85.3 |
| C-S | [CH3] (methyl radical) + O=C(CC1CC1)NC[S] | 74.8 |
| C-S | C[S] + [CH2]NC(=O)CC1CC1 | 67.1 |